# Computed geometry and vibrations (isolated molecules, Å, at the energy minimum)

## C#C[C@@](O)(C#N)Cc1ccccc1, C11H9NO

Frequencies (harmonic, cm-1): 42, 75, 83, 120, 148, 169, 242, 264, 329, 368, 396, 417, 436, 490, 506, 567, 599, 618, 628, 665, 688, 710, 720, 786, 834, 865, 908, 940, 993, 1011, 1019, 1043, 1051, 1056, 1112, 1125, 1176, 1203, 1233, 1253, 1323, 1339, 1368, 1404, 1480, 1490, 1534, 1632, 1654, 2190, 2285, 3068, 3126, 3173, 3183, 3192, 3202, 3212, 3462, 3760
Zero-point energy: 105.7 kcal/mol
Entropy at 298.15 K (vibrations below 60 cm^-1 counted as 60): 449.8 J/(mol K)
Rotational constants (GHz): 1.717, 0.523, 0.459

22
C11H9NO
C -3.91 1.32 -1.48
C -2.79 0.91 -1.34
C -1.42 0.44 -1.12
O -1.33 -0.88 -1.60
C -0.48 1.32 -1.87
N 0.28 2.00 -2.42
C -1.08 0.52 0.39
C 0.27 -0.05 0.70
C 1.41 0.74 0.64
C 2.67 0.20 0.88
C 2.80 -1.16 1.18
C 1.66 -1.96 1.24
C 0.41 -1.41 1.01
H -4.90 1.68 -1.62
H -0.47 -1.22 -1.34
H -1.15 1.56 0.70
H -1.87 -0.04 0.90
H 1.32 1.80 0.40
H 3.55 0.83 0.83
H 3.77 -1.58 1.37
H 1.75 -3.01 1.48
H -0.48 -2.03 1.07

## COCC[P@@H]CC(C)=O, C6H13O2P

Frequencies (harmonic, cm-1): 40, 61, 88, 100, 117, 124, 177, 214, 231, 293, 325, 381, 491, 513, 559, 667, 685, 752, 783, 839, 877, 928, 967, 1001, 1027, 1045, 1076, 1150, 1169, 1185, 1198, 1206, 1247, 1267, 1273, 1325, 1394, 1421, 1455, 1460, 1475, 1482, 1487, 1500, 1512, 1528, 1754, 2381, 2976, 2998, 3014, 3043, 3054, 3055, 3067, 3113, 3114, 3141, 3144, 3164
Zero-point energy: 116.0 kcal/mol
Entropy at 298.15 K (vibrations below 60 cm^-1 counted as 60): 449.9 J/(mol K)
Rotational constants (GHz): 2.329, 0.728, 0.666

22
C6H13O2P
C 2.04 1.36 2.42
O 1.28 0.85 1.35
C 2.10 0.48 0.26
C 1.21 -0.07 -0.84
P 0.22 -1.50 -0.21
C -1.37 -0.66 0.28
C -2.04 -0.02 -0.90
C -3.04 -0.86 -1.65
O -1.78 1.12 -1.25
H 2.60 2.25 2.12
H 1.34 1.62 3.21
H 2.74 0.61 2.79
H 2.82 -0.28 0.59
H 2.66 1.35 -0.10
H 1.85 -0.45 -1.65
H 0.57 0.71 -1.24
H -0.23 -1.96 -1.48
H -1.09 0.09 1.01
H -2.01 -1.41 0.74
H -2.65 -1.87 -1.82
H -3.30 -0.39 -2.59
H -3.94 -0.96 -1.03